Calculated isomers (isolated molecules, 298.15 K)

C9H12SSi (±0.9 kJ/mol):

{"isomer": "CS/C=C/c1cccc([SiH3])c1", "relative_enthalpy_kj_per_mol": 0.0}
{"isomer": "CS/C=C\\c1cccc([SiH3])c1", "relative_enthalpy_kj_per_mol": 0.9}

C16H25FN4S (±1.3 kJ/mol):

{"isomer": "CS[C@H]1CCNC[C@](N)(F)[C@@H]1/N=C/c1ccccc1N(C)C", "relative_enthalpy_kj_per_mol": 0.0}
{"isomer": "CS[C@H]1CCNC[C@@](N)(F)[C@H]1/N=C/c1ccccc1N(C)C", "relative_enthalpy_kj_per_mol": 0.2}
{"isomer": "CS[C@H]1CCNC[C@@](N)(F)[C@H]1/N=C\\c1ccccc1N(C)C", "relative_enthalpy_kj_per_mol": 16.1}
{"isomer": "CS[C@H]1CCNC[C@](N)(F)[C@@H]1/N=C\\c1ccccc1N(C)C", "relative_enthalpy_kj_per_mol": 26.9}

C8H12O2 (±0.8 kJ/mol):

{"isomer": "OC[C@H]1CCC=C1[C@@H]1CO1", "relative_enthalpy_kj_per_mol": 0.0}
{"isomer": "OC[C@H]1CCC=C1[C@H]1CO1", "relative_enthalpy_kj_per_mol": 3.3}

C8H15ClO2S (±0.9 kJ/mol):

{"isomer": "CCO[C@]1(Cl)CC[C@H](OC)SC1", "relative_enthalpy_kj_per_mol": 0.0}
{"isomer": "CCO[C@]1(Cl)CC[C@@H](OC)SC1", "relative_enthalpy_kj_per_mol": 3.5}

C17H14N2O3 (±4 kJ/mol):

{"isomer": "O=C(O[C@H]1COCN1)c1ccc2c(ccc3ncccc32)c1", "relative_enthalpy_kj_per_mol": 0.0}
{"isomer": "CCOc1cccc(C(=O)Oc2cnnc3ccccc23)c1", "relative_enthalpy_kj_per_mol": 133.3}
{"isomer": "Cc1ccc2nc3c(c(Cc4ccno4)c2c1)[C@H](C(=O)O)C3", "relative_enthalpy_kj_per_mol": 164.4}
{"isomer": "CC(C)(c1ccco1)[C@H](C#Cc1ccccc1C#N)[N+](=O)[O-]", "relative_enthalpy_kj_per_mol": 505.5}

C2H3FS2 (±1 kJ/mol):

{"isomer": "FC(=S)CS", "relative_enthalpy_kj_per_mol": 0.0}
{"isomer": "FCC(=S)S", "relative_enthalpy_kj_per_mol": 2.5}